Calculated forces (±9 meV/Å), one bond to hydrogen stretched or pressed. Atoms in the order of the SMILES, hydrogens last

molecule                           bond     relaxed length (Å)  length (Å)  force on H, away from its neighbour (meV/Å)  energy above the relaxed shape (meV)
CC[C@@H]1CC[C@@H](CC(C)=O)CC1      C12–H32  1.092               1.004       3678                                         147
C=CCC(=O)OC[S@](C)=O               C9–H20   1.088               1.198       -2648                                        159
COC(=O)[C@H]1CCC=C[C@@H]1C(C)(C)C  C12–H27  1.091               1.003       3711                                         149
N[C@H](Cc1ccc(C(F)(F)F)cc1)C1CCC1  C14–H27  1.093               1.420       -4314                                        964
CN(/C=C\OC(F)(F)F)COc1ccccc1       C16–H28  1.080               1.189       -2788                                        167